# Bonds broken and formed (computed, gas phase, 298.15 K, bond dissociation enthalpies in kcal/mol, from a machine-learned potential, ±0.5 kcal/mol)

CC(CCC=O)C(=O)O + C → COC(=O)C(C)CCC=O + [H][H]; broken O-H in CC(CCC=O)C(=O)O 109.1, C-H in C 104.7; formed O-C in COC(=O)C(C)CCC=O 87.1, H-H in [H][H] 104.1; ΔH 213.8 - 191.2 = 22.6 kcal/mol

CCC(=O)N(C)C + BrBr → Br + CCC(=O)N(C)CBr; broken H-C in CCC(=O)N(C)C 91.6, Br-Br in BrBr 46.0; formed H-Br in Br 87.2, C-Br in CCC(=O)N(C)CBr 64.8; ΔH 137.6 - 152.0 = -14.4 kcal/mol

COC(=O)CC(N)CN + OO → NCC(N)O + COC(=O)CO; broken C-C in COC(=O)CC(N)CN 79.5, O-O in OO 50.1; formed C-O in NCC(N)O 94.9, C-O in COC(=O)CO 90.9; ΔH 129.6 - 185.8 = -56.2 kcal/mol